Distorted molecules, computed positions (Å) and forces (eV/Å, ±0.009). Atoms in the order of the SMILES, hydrogens last

# N[C@@](O)(S)C[C@H]1CO1

Energy above the relaxed shape: 2.039 eV

Positions:
N1 -0.290 -1.997 -1.404
C2 -0.120 -1.189 -0.218
O3 -1.360 -1.138 0.468
S4 1.078 -1.950 0.975
C5 0.273 0.336 -0.539
C6 0.399 1.184 0.634
C7 -0.146 2.420 0.743
O8 -0.622 1.335 1.519
H9 -0.497 -2.813 -1.185
H10 -0.976 -1.644 -1.928
H11 -1.403 -0.410 1.011
H12 2.103 -2.085 -0.035
H13 1.166 0.240 -1.240
H14 -0.610 0.738 -1.267
H15 1.338 0.992 1.155
H16 -0.704 2.801 -0.004
H17 0.320 3.278 1.338

Forces:
N1 5.843 8.019 0.512
C2 -0.622 1.515 0.255
O3 -0.002 -3.029 -1.867
S4 1.294 -0.189 -2.179
C5 -1.958 -2.300 -4.362
C6 5.398 -3.537 -0.177
C7 1.022 4.995 3.264
O8 -2.655 0.020 1.035
H9 -2.077 -9.312 2.624
H10 -3.139 1.916 -2.491
H11 -0.052 2.661 1.928
H12 -1.373 0.166 1.591
H13 -0.768 0.642 1.288
H14 1.786 -0.921 1.681
H15 0.049 0.116 -0.103
H16 -2.358 0.799 -2.316
H17 -0.388 -1.558 -0.680

# NC(=O)CC(=O)OC(=O)CCl

Energy above the relaxed shape: 11.859 eV

Positions:
N1 1.582 -0.732 -2.340
C2 0.288 -0.302 -2.296
O3 0.158 0.129 -3.680
C4 -0.671 -0.095 -1.195
C5 -0.318 -0.465 -0.200
O6 0.632 -0.694 0.321
O7 -1.248 -0.187 0.783
C8 -1.142 -0.040 2.273
O9 -1.870 -0.888 3.006
C10 -0.140 1.019 2.619
Cl11 0.232 2.281 1.411
H12 2.093 -0.798 -1.416
H13 2.135 -0.398 -2.921
H14 -1.622 -1.099 -1.557
H15 -1.423 0.717 -1.319
H16 1.019 0.357 2.741
H17 -0.188 1.224 3.628

Forces:
N1 -4.966 -4.348 12.169
C2 2.840 3.436 -11.000
O3 -2.126 -1.344 6.752
C4 -12.215 5.076 -30.092
C5 0.774 -4.156 26.789
O6 13.083 -4.525 2.694
O7 -5.537 0.739 4.137
C8 -3.276 -5.529 -0.695
O9 4.676 5.774 -4.042
C10 4.033 -3.368 -1.028
Cl11 -0.652 -0.456 0.965
H12 -1.159 -0.365 -1.164
H13 5.198 3.788 -7.500
H14 2.301 2.467 0.877
H15 1.151 -0.376 0.072
H16 -3.428 1.468 -0.821
H17 -0.694 1.720 1.888

# FC(F)C=C=CCc1ccccc1

Energy above the relaxed shape: 3.779 eV

Positions:
F1 2.262 -3.212 3.047
C2 1.690 -2.005 2.790
F3 2.004 -1.203 3.845
C4 0.212 -2.149 2.676
C5 -0.425 -1.742 1.609
C6 -1.030 -1.301 0.539
C7 -1.525 0.115 0.382
C8 -0.623 0.773 -0.363
C9 -1.390 0.970 -1.991
C10 -0.699 1.583 -3.032
C11 0.593 2.052 -2.828
C12 1.190 1.907 -1.579
C13 0.498 1.294 -0.544
H14 2.148 -1.590 1.894
H15 -0.300 -2.602 3.517
H16 -1.165 -1.973 -0.302
H17 -1.383 0.650 1.320
H18 -2.595 0.099 0.167
H19 -2.399 0.611 -2.151
H20 -1.171 1.694 -3.998
H21 1.131 2.529 -3.635
H22 2.193 2.274 -1.414
H23 0.964 1.180 0.427

Forces:
F1 -0.018 0.004 -0.011
C2 0.040 0.033 0.007
F3 0.002 0.002 0.002
C4 -0.011 -0.022 0.020
C5 -0.053 -0.012 -0.023
C6 -0.181 -0.668 0.458
C7 -1.658 -2.454 5.417
C8 -6.707 1.472 -12.571
C9 1.990 0.174 1.715
C10 -1.738 -1.110 1.254
C11 1.592 0.280 1.166
C12 -0.245 0.630 -2.248
C13 5.927 1.288 3.771
H14 -0.002 -0.004 0.011
H15 0.014 -0.007 -0.036
H16 0.008 0.067 -0.045
H17 -0.716 -0.554 1.097
H18 0.367 0.463 -0.579
H19 -0.087 -0.074 0.197
H20 -0.065 0.005 -0.047
H21 0.039 0.006 0.036
H22 -0.101 -0.070 0.086
H23 1.605 0.553 0.321

# CC#CC(=O)C(=O)C(=O)O

Energy above the relaxed shape: 0.330 eV

Positions:
C1 2.202 -0.884 2.602
C2 1.506 -0.445 1.437
C3 0.951 -0.048 0.442
C4 0.223 0.427 -0.715
O5 0.723 0.946 -1.695
C6 -1.297 0.110 -0.716
O7 -1.843 -0.550 0.071
C8 -2.056 0.903 -1.827
O9 -2.368 2.015 -1.772
O10 -2.334 0.023 -2.905
H11 3.173 -1.308 2.319
H12 1.614 -1.669 3.154
H13 2.372 -0.038 3.286
H14 -2.793 0.563 -3.512

Forces:
C1 0.197 -0.900 1.346
C2 -0.387 0.283 -0.557
C3 -0.306 0.335 -0.486
C4 0.338 -0.594 -0.126
O5 -0.385 -0.052 0.488
C6 1.333 2.760 -2.294
O7 -1.351 -1.903 2.023
C8 0.826 -4.860 -1.404
O9 -0.824 2.979 0.212
O10 1.179 0.504 2.767
H11 -0.232 0.106 0.176
H12 0.579 0.773 -0.535
H13 -0.038 -0.323 -0.235
H14 -0.929 0.892 -1.375